## Calculated geometry and vibrations (gas phase, Å, at the energy minimum)

### NC(=O)[C@H]1C[C@H]1c1ccco1, C8H9NO2

20
NC(=O)[C@H]1C[C@H]1c1ccco1 C8H9NO2
H -1.431 -1.682 2.637
H -0.861 1.912 -1.460
H -0.098 -1.762 -2.622
C -0.108 1.858 -0.695
C -0.118 -1.714 -0.403
O -2.043 -0.619 0.487
H -0.118 3.880 0.303
C 1.244 2.343 1.006
C 0.275 2.882 0.229
H -1.256 -0.561 -1.856
C 0.655 0.775 -0.405
H 1.756 -0.892 -1.208
H 1.833 2.721 1.821
H 0.010 -2.406 2.045
C -1.109 -1.377 0.662
C -0.357 -1.154 -1.770
H 0.370 -2.674 -0.314
O 1.491 1.056 0.640
C 0.752 -0.581 -0.952
N -0.889 -2.004 1.855

Harmonic vibrations (cm^-1): 5, 43, 80, 161, 198, 271, 352, 378, 415, 472, 552, 608, 613, 617, 698, 743, 752, 804, 826, 846, 878, 898, 900, 945, 989, 1031, 1056, 1088, 1100, 1117, 1125, 1137, 1170, 1205, 1231, 1266, 1290, 1391, 1436, 1448, 1496, 1551, 1630, 1654, 1767, 3154, 3163, 3181, 3253, 3261, 3273, 3292, 3597, 3730
Zero-point energy: 420 kJ/mol
Entropy at 298.15 K (vibrations below 60 cm^-1 counted as 60): 411.8 J/(mol K)
Rotational constants (GHz): 1.885, 0.863, 0.778

### NC(=O)[C@H]1C[C@@H]1c1ccco1, C8H9NO2

20
NC(=O)[C@H]1C[C@@H]1c1ccco1 C8H9NO2
C -0.806 -0.057 0.210
H 0.965 -3.904 1.703
H -2.152 -1.544 -0.694
O -1.185 -2.673 1.442
C -0.152 -2.435 0.843
H 0.826 4.356 0.056
C -1.279 -0.944 -0.896
C 0.593 3.332 -0.171
H 1.553 2.906 -2.141
N 0.977 -3.172 1.018
H 0.911 -1.181 -0.638
H -1.361 -0.113 1.134
C 0.975 2.649 -1.274
H -1.139 -0.595 -1.907
C -0.176 2.414 0.618
O 0.499 1.371 -1.233
C -0.201 1.245 -0.070
H 1.837 -2.930 0.568
H -0.647 2.597 1.568
C -0.036 -1.320 -0.135

Harmonic vibrations (cm^-1): 42, 59, 85, 102, 136, 208, 252, 356, 417, 448, 564, 607, 614, 667, 688, 738, 765, 804, 816, 874, 892, 900, 918, 951, 978, 1016, 1036, 1082, 1089, 1103, 1116, 1145, 1182, 1222, 1239, 1279, 1286, 1370, 1422, 1452, 1486, 1560, 1628, 1654, 1758, 3155, 3183, 3197, 3258, 3259, 3270, 3294, 3614, 3756
Zero-point energy: 419 kJ/mol
Entropy at 298.15 K (vibrations below 60 cm^-1 counted as 60): 423.6 J/(mol K)
Rotational constants (GHz): 2.973, 0.565, 0.555